# Bonds broken and formed, computed (isolated molecules, 298.15 K, bond dissociation enthalpies in kcal/mol, ±0.5 kcal/mol)

C#CC1CC(CO)C(=O)O1 + hydrogen peroxide, OO → hydroxyacetylene, C#CO + O=C1OC(O)CC1CO; broken C-C in C#CC1CC(CO)C(=O)O1 120.6, O-O in hydrogen peroxide, OO 50.1; formed C-O in hydroxyacetylene, C#CO 122.4, C-O in O=C1OC(O)CC1CO 101.2; ΔH 170.7 - 223.6 = -52.9 kcal/mol

C=C(O)COC=CB(O)O + chlorine, ClCl → C=C(O)Cl + OB(O)C=COCCl; broken C-C in C=C(O)COC=CB(O)O 98.7, Cl-Cl in chlorine, ClCl 57.8; formed C-Cl in C=C(O)Cl 93.8, C-Cl in OB(O)C=COCCl 81.7; ΔH 156.5 - 175.5 = -19.0 kcal/mol

CC(=O)Oc1cccnc1N + hydrogen, [H][H] → 2-aminopyridine, Nc1ccccn1 + acetic acid, CC(=O)O; broken C-O in CC(=O)Oc1cccnc1N 99.9, H-H in hydrogen, [H][H] 104.1; formed C-H in 2-aminopyridine, Nc1ccccn1 112.9, O-H in acetic acid, CC(=O)O 109.3; ΔH 204.0 - 222.2 = -18.2 kcal/mol